Conformers of CC(=O)C[C@@H]1C[C@H]1/C=C\Cc1ccccc1 (computed, isolated molecules, atoms numbered as in the SMILES, hydrogens last, ±0.1 kcal/mol)

conformer	shape	energy above the lowest (kcal/mol)
1	C1-C2-C4-C5 -160°; C2-C4-C5-C6 164°; C6-C7-C8-C9 150°; C8-C9-C10-C11 66°; C9-C10-C11-C12 -160°	0.00
2	C1-C2-C4-C5 48°; C2-C4-C5-C6 139°; C6-C7-C8-C9 -153°; C8-C9-C10-C11 110°; C9-C10-C11-C12 -55°	0.01
3	C1-C2-C4-C5 45°; C2-C4-C5-C6 140°; C6-C7-C8-C9 -147°; C8-C9-C10-C11 104°; C9-C10-C11-C12 123°	0.06
4	C1-C2-C4-C5 -174°; C2-C4-C5-C6 154°; C6-C7-C8-C9 -149°; C8-C9-C10-C11 105°; C9-C10-C11-C12 -48°	0.25
5	C1-C2-C4-C5 79°; C2-C4-C5-C6 148°; C6-C7-C8-C9 135°; C8-C9-C10-C11 112°; C9-C10-C11-C12 79°	1.15